Enthalpies of homolysis, computed (isolated molecules, 298.15 K, from a machine-learned potential, ±0.5 kcal/mol)

COc1csc(N(C)C)n1

| bond | radicals formed | enthalpy of homolysis (kcal/mol) |
| --- | --- | --- |
| C-O | [CH3] + CN(C)c1nc([O])cs1 | 54.8 |
| C-N | C[N]c1nc(OC)cs1 + [CH3] | 64.7 |
| C-H | [CH2]N(C)c1nc(OC)cs1 + [H] | 91.4 |
| C-H | [CH2]Oc1csc(N(C)C)n1 + [H] | 97.7 |
| C-N | COc1cs[c]n1 + C[N]C | 100.1 |
| C-O | C[O] + CN(C)c1n[c]cs1 | 104.1 |
| C-H | COc1[c]sc(N(C)C)n1 + [H] | 111.8 |

COc1csc(OC)n1

| bond | radicals formed | enthalpy of homolysis (kcal/mol) |
| --- | --- | --- |
| C-O | COc1csc([O])n1 + [CH3] | 49.3 |
| C-O | [CH3] + COc1nc([O])cs1 | 55.9 |
| C-H | [CH2]Oc1csc(OC)n1 + [H] | 98.1 |
| C-H | [CH2]Oc1nc(OC)cs1 + [H] | 99.4 |
| C-O | C[O] + COc1n[c]cs1 | 104.4 |
| C-O | COc1cs[c]n1 + C[O] | 104.5 |
| C-H | COc1[c]sc(OC)n1 + [H] | 116.2 |

COc1nc(-c2ccccc2)cs1

| bond | radicals formed | enthalpy of homolysis (kcal/mol) |
| --- | --- | --- |
| C-O | [CH3] + [O]c1nc(-c2ccccc2)cs1 | 56.7 |
| C-H | [CH2]Oc1nc(-c2ccccc2)cs1 + [H] | 99.5 |
| C-O | C[O] + [c]1nc(-c2ccccc2)cs1 | 104.3 |
| C-H | COc1nc(-c2[c]cccc2)cs1 + [H] | 112.0 |
| C-H | COc1nc(-c2c[c]ccc2)cs1 + [H] | 112.5 |
| C-H | COc1nc(-c2cc[c]cc2)cs1 + [H] | 112.9 |
| C-H | COc1nc(-c2ccccc2)[c]s1 + [H] | 117.9 |
| C-C | COc1n[c]cs1 + [c]1ccccc1 | 121.4 |

COc1nc(Br)cs1

| bond | radicals formed | enthalpy of homolysis (kcal/mol) |
| --- | --- | --- |
| C-O | [CH3] + [O]c1nc(Br)cs1 | 57.8 |
| C-Br | COc1n[c]cs1 + [Br] | 82.2 |
| C-H | [CH2]Oc1nc(Br)cs1 + [H] | 99.8 |
| C-O | C[O] + Brc1cs[c]n1 | 105.4 |
| C-H | COc1nc(Br)[c]s1 + [H] | 120.1 |

COc1nc(C(=O)O)cs1

| bond | radicals formed | enthalpy of homolysis (kcal/mol) |
| --- | --- | --- |
| C-O | [CH3] + [O]c1nc(C(=O)O)cs1 | 60.3 |
| C-H | [CH2]Oc1nc(C(=O)O)cs1 + [H] | 100.1 |
| C-O | C[O] + O=C(O)c1cs[c]n1 | 105.8 |
| C-C | COc1n[c]cs1 + O=[C]O | 108.0 |
| C-O | COc1nc([C]=O)cs1 + [OH] | 110.1 |
| O-H | COc1nc(C([O])=O)cs1 + [H] | 110.5 |
| C-H | COc1nc(C(=O)O)[c]s1 + [H] | 120.6 |

COc1nc(C(C)C)cs1

| bond | radicals formed | enthalpy of homolysis (kcal/mol) |
| --- | --- | --- |
| C-O | [CH3] + CC(C)c1csc([O])n1 | 56.7 |
| C-C | C[CH]c1csc(OC)n1 + [CH3] | 76.2 |
| C-H | COc1nc([C](C)C)cs1 + [H] | 85.2 |
| C-H | [CH2]Oc1nc(C(C)C)cs1 + [H] | 99.3 |
| C-H | [CH2]C(C)c1csc(OC)n1 + [H] | 102.6 |
| C-O | C[O] + CC(C)c1cs[c]n1 | 103.8 |
| C-C | COc1n[c]cs1 + C[CH]C | 105.0 |
| C-H | COc1nc(C(C)C)[c]s1 + [H] | 118.3 |